Conformers, computed (isolated molecules, atoms numbered as in the SMILES, hydrogens last, machine-learned potential, ±0.004 eV):

CS(=O)(=O)[C@@H]1CCC[C@H](Cc2ccccc2)C1

conformer	shape	energy above the lowest (eV)
1	C1-S2-C5-C6 -175°; C8-C9-C10-C11 176°; C9-C10-C11-C12 -72°; S2 on C5 equatorial; C10 on C9 equatorial	0.000
2	C1-S2-C5-C6 -62°; C8-C9-C10-C11 63°; C9-C10-C11-C12 -103°; S2 on C5 equatorial; C10 on C9 equatorial	0.024
3	C1-S2-C5-C6 -174°; C8-C9-C10-C11 64°; C9-C10-C11-C12 75°; S2 on C5 equatorial; C10 on C9 equatorial	0.029
4	C1-S2-C5-C6 63°; C8-C9-C10-C11 -66°; C9-C10-C11-C12 88°; S2 on C5 equatorial; C10 on C9 equatorial	0.039
5	C1-S2-C5-C6 66°; C8-C9-C10-C11 173°; C9-C10-C11-C12 104°; S2 on C5 equatorial; C10 on C9 equatorial	0.043

CC(C)[C@@H]1C[C@H](Cl)CN(C(=O)Nc2nnsn2)[C@@H]1C

conformer	shape	energy above the lowest (eV)
1	C1-C2-C4-C5 -58°; C8-N9-C10-O11 -153°; N9-C10-N12-C13 55°; C10-N12-C13-N14 157°	0.000
2	C1-C2-C4-C5 -59°; C8-N9-C10-O11 1°; N9-C10-N12-C13 52°; C10-N12-C13-N14 157°	0.019
3	C1-C2-C4-C5 -60°; C8-N9-C10-O11 152°; N9-C10-N12-C13 -55°; C10-N12-C13-N14 -157°	0.032
4	C1-C2-C4-C5 37°; C8-N9-C10-O11 160°; N9-C10-N12-C13 -60°; C10-N12-C13-N14 -157°	0.108
5	C1-C2-C4-C5 -60°; C8-N9-C10-O11 151°; N9-C10-N12-C13 -179°; C10-N12-C13-N14 150°	0.111

CP(C)CC(=O)CCC(=O)O

conformer	shape	energy above the lowest (eV)
1	C1-P2-C4-C5 46°; P2-C4-C5-O6 -83°; C4-C5-C7-C8 -173°; C5-C7-C8-C9 64°; C7-C8-C9-O10 19°	0.000
2	C1-P2-C4-C5 173°; P2-C4-C5-O6 -108°; C4-C5-C7-C8 152°; C5-C7-C8-C9 -66°; C7-C8-C9-O10 -2°	0.055
3	C1-P2-C4-C5 75°; P2-C4-C5-O6 -111°; C4-C5-C7-C8 143°; C5-C7-C8-C9 -67°; C7-C8-C9-O10 2°	0.057
4	C1-P2-C4-C5 -59°; P2-C4-C5-O6 76°; C4-C5-C7-C8 180°; C5-C7-C8-C9 69°; C7-C8-C9-O10 20°	0.058
5	C1-P2-C4-C5 -78°; P2-C4-C5-O6 90°; C4-C5-C7-C8 172°; C5-C7-C8-C9 175°; C7-C8-C9-O10 -5°	0.078

C=CO[C@@H](Br)/C=C\c1ccc(F)cc1

conformer	shape	energy above the lowest (eV)
1	C1-C2-O3-C4 -5°; C2-O3-C4-Br5 78°; O3-C4-C6-C7 137°; C6-C7-C8-C9 39°	0.000
2	C1-C2-O3-C4 -171°; C2-O3-C4-Br5 73°; O3-C4-C6-C7 138°; C6-C7-C8-C9 -142°	0.031
3	C1-C2-O3-C4 -178°; C2-O3-C4-Br5 72°; O3-C4-C6-C7 138°; C6-C7-C8-C9 40°	0.032
4	C1-C2-O3-C4 6°; C2-O3-C4-Br5 155°; O3-C4-C6-C7 134°; C6-C7-C8-C9 42°	0.100

C[C@@H](O)c1ccccc1N(C)[C@H]1COCC[C@@H]1S(C)(=O)=O

conformer	shape	energy above the lowest (eV)
1	C1-C2-O3-H26 165°; C1-C2-C4-C5 15°; C8-C9-N10-C11 -26°; C9-N10-C12-C13 167°; C16-C17-S18-C19 72°; N10 on C12 axial; S18 on C17 axial	0.000
2	C1-C2-O3-H26 -179°; C1-C2-C4-C5 10°; C8-C9-N10-C11 93°; C9-N10-C12-C13 -176°; C16-C17-S18-C19 -62°; N10 on C12 axial; S18 on C17 axial	0.046
3	C1-C2-O3-H26 -86°; C1-C2-C4-C5 -39°; C8-C9-N10-C11 30°; C9-N10-C12-C13 74°; C16-C17-S18-C19 -80°; hydrogen bond O3-H···O20 2.01 Å	0.057
4	C1-C2-O3-H26 178°; C1-C2-C4-C5 -67°; C8-C9-N10-C11 -67°; C9-N10-C12-C13 41°; C16-C17-S18-C19 161°; N10 on C12 axial; S18 on C17 axial	0.087
5	C1-C2-O3-H26 -168°; C1-C2-C4-C5 -62°; C8-C9-N10-C11 99°; C9-N10-C12-C13 101°; C16-C17-S18-C19 69°; hydrogen bond O3-H···O21 2.10 Å	0.119

CC(C)(C)c1cncc2ccccc12

conformer	shape	energy above the lowest (eV)
1	C1-C2-C5-C6 -118°	0.000
2	C1-C2-C5-C6 180°	0.185